## Calculated bond dissociation enthalpy by substituent (gas phase, 298.15 K, from a machine-learned potential, ±0.5 kcal/mol)

{"substituent": "H", "molecule": "CCC(=O)N=[N+]=[N-]", "product": "C[CH]C(=O)N=[N+]=[N-] + [H]", "bond_dissociation_enthalpy_kcal_per_mol": 92.3}
{"substituent": "chloro", "molecule": "[N-]=[N+]=NC(=O)CCCl", "product": "[N-]=[N+]=NC(=O)[CH]CCl + [H]", "bond_dissociation_enthalpy_kcal_per_mol": 94.1}
{"substituent": "nitro", "molecule": "[N-]=[N+]=NC(=O)CC[N+](=O)[O-]", "product": "[N-]=[N+]=NC(=O)[CH]C[N+](=O)[O-] + [H]", "bond_dissociation_enthalpy_kcal_per_mol": 96.2}
{"substituent": "bromo", "molecule": "[N-]=[N+]=NC(=O)CCBr", "product": "[N-]=[N+]=NC(=O)[CH]CBr + [H]", "bond_dissociation_enthalpy_kcal_per_mol": 92.4}
{"substituent": "aminomethyl", "molecule": "[N-]=[N+]=NC(=O)CCCN", "product": "[N-]=[N+]=NC(=O)[CH]CCN + [H]", "bond_dissociation_enthalpy_kcal_per_mol": 92.9}
{"substituent": "cyclopropyl", "molecule": "[N-]=[N+]=NC(=O)CCC1CC1", "product": "[N-]=[N+]=NC(=O)[CH]CC1CC1 + [H]", "bond_dissociation_enthalpy_kcal_per_mol": 92.8}
{"substituent": "methyl", "molecule": "CCCC(=O)N=[N+]=[N-]", "product": "CC[CH]C(=O)N=[N+]=[N-] + [H]", "bond_dissociation_enthalpy_kcal_per_mol": 92.8}

{"substituent": "chloro", "molecule": "OC(CCl)CC(F)(F)F", "product": "OC([CH]C(F)(F)F)CCl + [H]", "bond_dissociation_enthalpy_kcal_per_mol": 102.8}
{"substituent": "fluoro", "molecule": "OC(CF)CC(F)(F)F", "product": "OC([CH]C(F)(F)F)CF + [H]", "bond_dissociation_enthalpy_kcal_per_mol": 102.9}
{"substituent": "cyano", "molecule": "N#CCC(O)CC(F)(F)F", "product": "N#CCC(O)[CH]C(F)(F)F + [H]", "bond_dissociation_enthalpy_kcal_per_mol": 103.7}
{"substituent": "trifluoromethyl", "molecule": "OC(CC(F)(F)F)CC(F)(F)F", "product": "OC([CH]C(F)(F)F)CC(F)(F)F + [H]", "bond_dissociation_enthalpy_kcal_per_mol": 103.3}
{"substituent": "acetamido", "molecule": "CC(=O)NCC(O)CC(F)(F)F", "product": "CC(=O)NCC(O)[CH]C(F)(F)F + [H]", "bond_dissociation_enthalpy_kcal_per_mol": 102.8}
{"substituent": "formyl", "molecule": "O=CCC(O)CC(F)(F)F", "product": "O=CCC(O)[CH]C(F)(F)F + [H]", "bond_dissociation_enthalpy_kcal_per_mol": 102.7}
{"substituent": "ethynyl", "molecule": "C#CCC(O)CC(F)(F)F", "product": "C#CCC(O)[CH]C(F)(F)F + [H]", "bond_dissociation_enthalpy_kcal_per_mol": 103.2}
{"substituent": "ethyl", "molecule": "CCCC(O)CC(F)(F)F", "product": "CCCC(O)[CH]C(F)(F)F + [H]", "bond_dissociation_enthalpy_kcal_per_mol": 103.2}
{"substituent": "vinyl", "molecule": "C=CCC(O)CC(F)(F)F", "product": "C=CCC(O)[CH]C(F)(F)F + [H]", "bond_dissociation_enthalpy_kcal_per_mol": 102.5}
{"substituent": "hydroxy", "molecule": "OCC(O)CC(F)(F)F", "product": "OCC(O)[CH]C(F)(F)F + [H]", "bond_dissociation_enthalpy_kcal_per_mol": 102.9}
{"substituent": "sulfooxy", "molecule": "O=S(=O)(O)OCC(O)CC(F)(F)F", "product": "O=S(=O)(O)OCC(O)[CH]C(F)(F)F + [H]", "bond_dissociation_enthalpy_kcal_per_mol": 103.7}
{"substituent": "dimethylphosphoryl", "molecule": "CP(C)(=O)CC(O)CC(F)(F)F", "product": "CP(C)(=O)CC(O)[CH]C(F)(F)F + [H]", "bond_dissociation_enthalpy_kcal_per_mol": 102.6}
{"substituent": "methoxy", "molecule": "COCC(O)CC(F)(F)F", "product": "COCC(O)[CH]C(F)(F)F + [H]", "bond_dissociation_enthalpy_kcal_per_mol": 102.7}
{"substituent": "amino", "molecule": "NCC(O)CC(F)(F)F", "product": "NCC(O)[CH]C(F)(F)F + [H]", "bond_dissociation_enthalpy_kcal_per_mol": 102.3}
{"substituent": "carbamoyl", "molecule": "NC(=O)CC(O)CC(F)(F)F", "product": "NC(=O)CC(O)[CH]C(F)(F)F + [H]", "bond_dissociation_enthalpy_kcal_per_mol": 102.6}
{"substituent": "acetoxy", "molecule": "CC(=O)OCC(O)CC(F)(F)F", "product": "CC(=O)OCC(O)[CH]C(F)(F)F + [H]", "bond_dissociation_enthalpy_kcal_per_mol": 103.1}
{"substituent": "phosphonooxy", "molecule": "O=P(O)(O)OCC(O)CC(F)(F)F", "product": "O=P(O)(O)OCC(O)[CH]C(F)(F)F + [H]", "bond_dissociation_enthalpy_kcal_per_mol": 102.8}
{"substituent": "tert-butyl", "molecule": "CC(C)(C)CC(O)CC(F)(F)F", "product": "CC(C)(C)CC(O)[CH]C(F)(F)F + [H]", "bond_dissociation_enthalpy_kcal_per_mol": 102.6}
{"substituent": "aminomethyl", "molecule": "NCCC(O)CC(F)(F)F", "product": "NCCC(O)[CH]C(F)(F)F + [H]", "bond_dissociation_enthalpy_kcal_per_mol": 101.5}
{"substituent": "mercapto", "molecule": "OC(CS)CC(F)(F)F", "product": "OC([CH]C(F)(F)F)CS + [H]", "bond_dissociation_enthalpy_kcal_per_mol": 102.6}
{"substituent": "methoxycarbonyl", "molecule": "COC(=O)CC(O)CC(F)(F)F", "product": "COC(=O)CC(O)[CH]C(F)(F)F + [H]", "bond_dissociation_enthalpy_kcal_per_mol": 102.8}
{"substituent": "acetyl", "molecule": "CC(=O)CC(O)CC(F)(F)F", "product": "CC(=O)CC(O)[CH]C(F)(F)F + [H]", "bond_dissociation_enthalpy_kcal_per_mol": 102.5}
{"substituent": "benzyl", "molecule": "OC(CCc1ccccc1)CC(F)(F)F", "product": "OC([CH]C(F)(F)F)CCc1ccccc1 + [H]", "bond_dissociation_enthalpy_kcal_per_mol": 103.2}
{"substituent": "bromo", "molecule": "OC(CBr)CC(F)(F)F", "product": "OC([CH]C(F)(F)F)CBr + [H]", "bond_dissociation_enthalpy_kcal_per_mol": 102.9}
{"substituent": "methylthio", "molecule": "CSCC(O)CC(F)(F)F", "product": "CSCC(O)[CH]C(F)(F)F + [H]", "bond_dissociation_enthalpy_kcal_per_mol": 102.4}
{"substituent": "hydroxymethyl", "molecule": "OCCC(O)CC(F)(F)F", "product": "OCCC(O)[CH]C(F)(F)F + [H]", "bond_dissociation_enthalpy_kcal_per_mol": 103.1}
{"substituent": "nitro", "molecule": "O=[N+]([O-])CC(O)CC(F)(F)F", "product": "O=[N+]([O-])CC(O)[CH]C(F)(F)F + [H]", "bond_dissociation_enthalpy_kcal_per_mol": 103.0}
{"substituent": "cyclopropyl", "molecule": "OC(CC1CC1)CC(F)(F)F", "product": "OC([CH]C(F)(F)F)CC1CC1 + [H]", "bond_dissociation_enthalpy_kcal_per_mol": 103.1}
{"substituent": "diazomethyl", "molecule": "[N-]=[N+]=CCC(O)CC(F)(F)F", "product": "[N-]=[N+]=CCC(O)[CH]C(F)(F)F + [H]", "bond_dissociation_enthalpy_kcal_per_mol": 102.7}
{"substituent": "methyl", "molecule": "CCC(O)CC(F)(F)F", "product": "CCC(O)[CH]C(F)(F)F + [H]", "bond_dissociation_enthalpy_kcal_per_mol": 103.3}
{"substituent": "dimethylamino", "molecule": "CN(C)CC(O)CC(F)(F)F", "product": "CN(C)CC(O)[CH]C(F)(F)F + [H]", "bond_dissociation_enthalpy_kcal_per_mol": 102.5}
{"substituent": "isopropyl", "molecule": "CC(C)CC(O)CC(F)(F)F", "product": "CC(C)CC(O)[CH]C(F)(F)F + [H]", "bond_dissociation_enthalpy_kcal_per_mol": 102.5}
{"substituent": "methylsulfonyl", "molecule": "CS(=O)(=O)CC(O)CC(F)(F)F", "product": "CS(=O)(=O)CC(O)[CH]C(F)(F)F + [H]", "bond_dissociation_enthalpy_kcal_per_mol": 103.3}
{"substituent": "dimethoxyphosphoryloxy", "molecule": "COP(=O)(OC)OCC(O)CC(F)(F)F", "product": "COP(=O)(OC)OCC(O)[CH]C(F)(F)F + [H]", "bond_dissociation_enthalpy_kcal_per_mol": 103.0}
{"substituent": "phenyl", "molecule": "OC(Cc1ccccc1)CC(F)(F)F", "product": "OC([CH]C(F)(F)F)Cc1ccccc1 + [H]", "bond_dissociation_enthalpy_kcal_per_mol": 102.6}
{"substituent": "H", "molecule": "CC(O)CC(F)(F)F", "product": "CC(O)[CH]C(F)(F)F + [H]", "bond_dissociation_enthalpy_kcal_per_mol": 103.7}
{"substituent": "carboxy", "molecule": "O=C(O)CC(O)CC(F)(F)F", "product": "O=C(O)CC(O)[CH]C(F)(F)F + [H]", "bond_dissociation_enthalpy_kcal_per_mol": 102.8}